Calculated conformers (gas phase, atoms numbered as in the SMILES, hydrogens last, ±0.1 kcal/mol)

C=CO[C@H](/C=C/C=O)C(F)F

conformer	shape	ΔE (kcal/mol)
1	C1-C2-O3-C4 7°; C2-O3-C4-C5 -84°; O3-C4-C5-C6 -3°; C5-C6-C7-O8 180°; O3-C4-C9-F10 175°	0.00
2	C1-C2-O3-C4 2°; C2-O3-C4-C5 -77°; O3-C4-C5-C6 146°; C5-C6-C7-O8 -180°; O3-C4-C9-F10 178°	1.08
3	C1-C2-O3-C4 -173°; C2-O3-C4-C5 -149°; O3-C4-C5-C6 2°; C5-C6-C7-O8 -180°; O3-C4-C9-F10 -65°	1.22
4	C1-C2-O3-C4 -1°; C2-O3-C4-C5 -157°; O3-C4-C5-C6 136°; C5-C6-C7-O8 180°; O3-C4-C9-F10 -171°	1.44
5	C1-C2-O3-C4 8°; C2-O3-C4-C5 -85°; O3-C4-C5-C6 -3°; C5-C6-C7-O8 -2°; O3-C4-C9-F10 -66°	1.74

C=CO[C@H](/C=C\C=O)C(F)F

conformer	shape	ΔE (kcal/mol)
1	C1-C2-O3-C4 2°; C2-O3-C4-C5 -76°; O3-C4-C5-C6 160°; C5-C6-C7-O8 14°; O3-C4-C9-F10 60°	0.00
2	C1-C2-O3-C4 2°; C2-O3-C4-C5 -76°; O3-C4-C5-C6 156°; C5-C6-C7-O8 180°; O3-C4-C9-F10 179°	0.65
3	C1-C2-O3-C4 4°; C2-O3-C4-C5 -75°; O3-C4-C5-C6 -31°; C5-C6-C7-O8 176°; O3-C4-C9-F10 -174°	1.36
4	C1-C2-O3-C4 -1°; C2-O3-C4-C5 -157°; O3-C4-C5-C6 143°; C5-C6-C7-O8 6°; O3-C4-C9-F10 67°	1.48
5	C1-C2-O3-C4 3°; C2-O3-C4-C5 -78°; O3-C4-C5-C6 151°; C5-C6-C7-O8 178°; O3-C4-C9-F10 -59°	2.06

Cc1c(Br)csc1OC(=O)[C@@]1(N)CC[C@](Cl)(C(C)=O)CC1

conformer	shape	ΔE (kcal/mol)
1	S6-C7-O8-C9 -109°; C7-O8-C9-O10 -3°; O8-C9-C11-N12 176°; C9-C11-N12-H26 -65°; C14-C15-C17-C18 49°; C9 on C11 equatorial; N12 on C11 axial; Cl16 on C15 axial; C17 on C15 equatorial	0.00
2	S6-C7-O8-C9 4°; C7-O8-C9-O10 0°; O8-C9-C11-N12 -51°; C9-C11-N12-H26 -66°; C14-C15-C17-C18 50°; C9 on C11 equatorial; N12 on C11 axial; Cl16 on C15 axial; C17 on C15 equatorial	0.98
3	S6-C7-O8-C9 -110°; C7-O8-C9-O10 -1°; O8-C9-C11-N12 17°; C9-C11-N12-H26 -53°; C14-C15-C17-C18 -175°; C9 on C11 equatorial; N12 on C11 axial; Cl16 on C15 axial; C17 on C15 equatorial	1.35
4	S6-C7-O8-C9 111°; C7-O8-C9-O10 2°; O8-C9-C11-N12 -56°; C9-C11-N12-H26 -63°; C14-C15-C17-C18 -79°; C9 on C11 equatorial; N12 on C11 axial; Cl16 on C15 axial; C17 on C15 equatorial	3.49
5	S6-C7-O8-C9 -110°; C7-O8-C9-O10 -1°; O8-C9-C11-N12 -170°; C9-C11-N12-H26 75°; C14-C15-C17-C18 171°	4.38